## Calculated bond dissociation enthalpies of CC(Br)CCC1CC1 (isolated molecules, 298.15 K, ±0.02 eV)

| bond | radicals formed | bond dissociation enthalpy (eV) |
| --- | --- | --- |
| C-C | [CH3] (methyl radical) + Br[CH]CCC1CC1 | 3.879 |
| C-Br | C[CH]CCC1CC1 + [Br] (bromine atom) | 3.107 |
| C-C | C[CH]Br + [CH2]CC1CC1 | 3.871 |
| C-C | [CH2]C(C)Br + [CH2]C1CC1 | 3.674 |
| C-C | [CH2]CC(C)Br + [CH]1CC1 | 4.276 |
| C-H | [CH2]C(Br)CCC1CC1 + [H] (hydrogen atom) | 4.303 |
| C-H | C[C](Br)CCC1CC1 + [H] (hydrogen atom) | 4.215 |
| C-H | CC(Br)[CH]CC1CC1 + [H] (hydrogen atom) | 4.146 |
| C-H | CC(Br)C[CH]C1CC1 + [H] (hydrogen atom) | 4.190 |
| C-H | CC(Br)CC[C]1CC1 + [H] (hydrogen atom) | 4.579 |
| C-H | CC(Br)CCC1[CH]C1 + [H] (hydrogen atom) | 4.723 |